**Computed conformers (isolated molecules, atoms numbered as in the SMILES, hydrogens last, machine-learned potential, ±0.4 kJ/mol)**

CO[C@@H]1CNN(C(=O)NC2CNC2)[C@H]1C(=O)O

conformer,shape,relative energy (kJ/mol)
1,C1-O2-C3-C4 -172°; N5-N6-C7-O8 -171°; N6-C7-N9-C10 168°; C7-N9-C10-C11 -90°; N6-C14-C15-O16 120°; hydrogen bond O17-H···O8 1.74 Å,0.00
2,C1-O2-C3-C4 -170°; N5-N6-C7-O8 -171°; N6-C7-N9-C10 165°; C7-N9-C10-C11 -86°; N6-C14-C15-O16 124°; hydrogen bond O17-H···O8 1.67 Å,3.51
3,C1-O2-C3-C4 -169°; N5-N6-C7-O8 -170°; N6-C7-N9-C10 170°; C7-N9-C10-C11 177°; N6-C14-C15-O16 124°; hydrogen bond O17-H···O8 1.67 Å,10.79
4,C1-O2-C3-C4 -73°; N5-N6-C7-O8 -163°; N6-C7-N9-C10 166°; C7-N9-C10-C11 -106°; N6-C14-C15-O16 33°,21.08

N=C(CO)c1cccs1

conformer,shape,relative energy (kJ/mol)
1,N1-C2-C3-O4 0°; C2-C3-O4-H13 0°; N1-C2-C5-C6 180°; hydrogen bond O4-H···N1 1.97 Å,0.00
2,N1-C2-C3-O4 -3°; C2-C3-O4-H13 3°; N1-C2-C5-C6 -16°; hydrogen bond O4-H···N1 1.98 Å,2.92
3,N1-C2-C3-O4 4°; C2-C3-O4-H13 79°; N1-C2-C5-C6 179°; hydrogen bond N1-H···O4 2.23 Å,5.63
4,N1-C2-C3-O4 -5°; C2-C3-O4-H13 -79°; N1-C2-C5-C6 -2°; hydrogen bond N1-H···O4 2.22 Å,10.89
5,N1-C2-C3-O4 0°; C2-C3-O4-H13 179°; N1-C2-C5-C6 0°; hydrogen bond N1-H···O4 2.12 Å,11.90

CC[C@@H](CC=O)CNC(C)=O

conformer,shape,relative energy (kJ/mol)
1,C1-C2-C3-C4 177°; C2-C3-C4-C5 -171°; C3-C4-C5-O6 21°; C2-C3-C7-N8 -59°; C3-C7-N8-C9 -94°,0.00
2,C1-C2-C3-C4 175°; C2-C3-C4-C5 -155°; C3-C4-C5-O6 9°; C2-C3-C7-N8 177°; C3-C7-N8-C9 91°,1.21
3,C1-C2-C3-C4 59°; C2-C3-C4-C5 174°; C3-C4-C5-O6 -97°; C2-C3-C7-N8 -74°; C3-C7-N8-C9 102°,1.64
4,C1-C2-C3-C4 -61°; C2-C3-C4-C5 -154°; C3-C4-C5-O6 11°; C2-C3-C7-N8 169°; C3-C7-N8-C9 90°,1.84
5,C1-C2-C3-C4 70°; C2-C3-C4-C5 -164°; C3-C4-C5-O6 4°; C2-C3-C7-N8 66°; C3-C7-N8-C9 -104°,4.33

NC[C@@H]1CCCC[C@@H](CCCl)C[C@@H]1CN

conformer,shape,relative energy (kJ/mol)
1,H16-N1-C2-C3 179°; N1-C2-C3-C4 -72°; C7-C8-C9-C10 -170°; C8-C9-C10-Cl11 60°; C12-C13-C14-N15 62°,0.00
2,H16-N1-C2-C3 -171°; N1-C2-C3-C4 -66°; C7-C8-C9-C10 -177°; C8-C9-C10-Cl11 58°; C12-C13-C14-N15 166°,0.18
3,H16-N1-C2-C3 67°; N1-C2-C3-C4 -154°; C7-C8-C9-C10 -178°; C8-C9-C10-Cl11 58°; C12-C13-C14-N15 -51°; hydrogen bond N15-H···N1 2.11 Å,1.85
4,H16-N1-C2-C3 -172°; N1-C2-C3-C4 -67°; C7-C8-C9-C10 -62°; C8-C9-C10-Cl11 -59°; C12-C13-C14-N15 57°,3.51
5,H16-N1-C2-C3 -68°; N1-C2-C3-C4 -66°; C7-C8-C9-C10 46°; C8-C9-C10-Cl11 61°; C12-C13-C14-N15 51°,5.05

NC[C@@H]1CCCC[C@@H](CCCl)C[C@H]1CN

conformer,shape,relative energy (kJ/mol)
1,H16-N1-C2-C3 -169°; N1-C2-C3-C4 68°; C7-C8-C9-C10 -55°; C8-C9-C10-Cl11 -61°; C12-C13-C14-N15 68°,0.00
2,H16-N1-C2-C3 59°; N1-C2-C3-C4 68°; C7-C8-C9-C10 -174°; C8-C9-C10-Cl11 60°; C12-C13-C14-N15 64°,0.51
3,H16-N1-C2-C3 -69°; N1-C2-C3-C4 -67°; C7-C8-C9-C10 -175°; C8-C9-C10-Cl11 64°; C12-C13-C14-N15 69°,5.04
4,H16-N1-C2-C3 -169°; N1-C2-C3-C4 -144°; C7-C8-C9-C10 -169°; C8-C9-C10-Cl11 176°; C12-C13-C14-N15 64°,5.07
5,H16-N1-C2-C3 -172°; N1-C2-C3-C4 65°; C7-C8-C9-C10 -175°; C8-C9-C10-Cl11 63°; C12-C13-C14-N15 64°,6.03

NC[C@@H]1CCCC[C@H](CCCl)C[C@@H]1CN

conformer,shape,relative energy (kJ/mol)
1,H16-N1-C2-C3 171°; N1-C2-C3-C4 -71°; C7-C8-C9-C10 165°; C8-C9-C10-Cl11 177°; C12-C13-C14-N15 61°,0.00
2,H16-N1-C2-C3 -65°; N1-C2-C3-C4 -177°; C7-C8-C9-C10 59°; C8-C9-C10-Cl11 58°; C12-C13-C14-N15 62°,0.33
3,H16-N1-C2-C3 180°; N1-C2-C3-C4 -177°; C7-C8-C9-C10 58°; C8-C9-C10-Cl11 60°; C12-C13-C14-N15 -66°,4.50
4,H16-N1-C2-C3 -69°; N1-C2-C3-C4 70°; C7-C8-C9-C10 62°; C8-C9-C10-Cl11 61°; C12-C13-C14-N15 170°,6.04
5,H16-N1-C2-C3 178°; N1-C2-C3-C4 -60°; C7-C8-C9-C10 169°; C8-C9-C10-Cl11 -61°; C12-C13-C14-N15 -64°,6.06